Computed positions (Å), relaxed molecules. Atoms in no particular order

atom x y z
H1 -2.174 0.628 -1.686
H2 0.864 0.366 2.874
H3 -1.289 -0.228 -2.944
C4 -0.623 -0.462 0.335
H5 -1.494 -3.858 -0.079
H6 1.399 -0.108 -0.316
H7 -0.252 -1.185 1.061
C8 0.480 0.471 -0.183
C9 -1.157 -1.105 -0.942
H10 -0.428 -1.828 -1.319
C11 2.351 2.526 0.160
H12 2.798 3.286 0.799
H13 2.399 0.272 1.985
C14 -1.254 0.081 -1.901
H15 -1.428 0.113 0.801
C16 -0.028 0.955 -1.568
C17 -2.312 -3.265 0.325
H18 -3.191 -3.900 0.424
C19 1.617 0.945 2.341
H20 2.055 1.652 3.046
H21 2.093 2.997 -0.789
H22 -2.043 -2.881 1.306
P23 0.833 1.870 0.960
S24 -2.752 -1.932 -0.803
H25 -0.303 2.010 -1.545
H26 3.086 1.739 -0.023
H27 0.756 0.844 -2.317

SMILES: CS[C@H]1CC[C@@H](P(C)C)C1

---

atom x y z
H1 0.196 -2.222 0.173
C2 0.262 1.082 -0.545
C3 -0.154 -1.226 -0.076
H4 -3.728 0.295 -1.873
C5 -2.009 0.243 -0.589
Si6 2.586 -0.453 0.075
C7 3.049 -0.171 1.860
H8 -2.206 -1.845 -0.141
H9 -1.463 2.278 -0.986
H10 4.116 -0.327 2.018
H11 3.346 0.481 -0.785
C12 -3.477 0.459 -0.824
H13 2.920 -1.842 -0.311
C14 -1.516 -1.019 -0.256
H15 -4.075 -0.229 -0.230
C16 0.766 -0.181 -0.215
C17 -1.100 1.291 -0.728
H18 2.806 0.848 2.163
H19 0.942 1.917 -0.667
H20 2.504 -0.854 2.511
H21 -3.769 1.476 -0.570

SMILES: C[SiH2]c1ccc(C)cc1